Deprotonation enthalpies, computed (gas phase, 298.15 K, machine-learned potential, ±0.5 kcal/mol)

NN=Cc1ccc(F)cc1:

ion formed           atom  deprotonation enthalpy (kcal/mol)
[NH-]N=Cc1ccc(F)cc1  N     358.5

NN=Cc1ccccc1:

ion formed        atom  deprotonation enthalpy (kcal/mol)
[NH-]N=Cc1ccccc1  N     359.9